## Bond dissociation enthalpy by substituent (computed, gas phase, 298.15 K, ±0.02 eV)

| substituent | molecule | product | bond dissociation enthalpy (eV) |
| --- | --- | --- | --- |
| diazomethyl | CC(C=[N+]=[N-])CCCl | C[CH]C=[N+]=[N-] + [CH2]CCl | 2.716 |
| dimethylamino | CC(CCCl)N(C)C | C[CH]N(C)C + [CH2]CCl | 3.518 |
| amino | CC(N)CCCl | C[CH]N + [CH2]CCl | 3.596 |
| mercapto | CC(S)CCCl | C[CH]S + [CH2]CCl | 3.632 |
| carbamoyl | CC(CCCl)C(N)=O | C[CH]C(N)=O + [CH2]CCl | 3.640 |
| tert-butyl | CC(CCCl)C(C)(C)C | C[CH]C(C)(C)C + [CH2]CCl | 3.713 |
| nitro | CC(CCCl)[N+](=O)[O-] | C[CH][N+](=O)[O-] + [CH2]CCl | 3.743 |
| isopropyl | CC(C)C(C)CCCl | C[CH]C(C)C + [CH2]CCl | 3.748 |
| phosphono | CC(CCCl)P(=O)(O)O | C[CH]P(=O)(O)O + [CH2]CCl | 3.769 |
| cyclopropyl | CC(CCCl)C1CC1 | C[CH]C1CC1 + [CH2]CCl | 3.771 |
| methyl | CC(C)CCCl | C[CH]C + [CH2]CCl | 3.796 |
| bromo | CC(Br)CCCl | C[CH]Br + [CH2]CCl | 3.875 |

| substituent | molecule | product | bond dissociation enthalpy (eV) |
| --- | --- | --- | --- |
| 4-chlorophenyl | C=COC(=O)Cc1ccc(Cl)cc1 | C=COC(=O)[CH]c1ccc(Cl)cc1 + [H] | 3.614 |
| methylthio | C=COC(=O)CSC | C=COC(=O)[CH]SC + [H] | 3.692 |
| methoxy | C=COC(=O)COC | C=COC(=O)[CH]OC + [H] | 3.785 |
| fluoro | C=COC(=O)CF | C=COC(=O)[CH]F + [H] | 4.044 |
| ethyl | C=COC(=O)CCC | C=COC(=O)[CH]CC + [H] | 4.068 |
| isopropyl | C=COC(=O)CC(C)C | C=COC(=O)[CH]C(C)C + [H] | 4.078 |
| methylsulfinyl | C=COC(=O)CS(C)=O | C=COC(=O)[CH]S(C)=O + [H] | 4.089 |
| 2-oxopropyl | C=COC(=O)CCC(C)=O | C=COC(=O)[CH]CC(C)=O + [H] | 4.133 |
| fluoromethyl | C=COC(=O)CCF | C=COC(=O)[CH]CF + [H] | 4.141 |
| hydroxymethyl | C=COC(=O)CCO | C=COC(=O)[CH]CO + [H] | 4.164 |
| trimethylsilyl | C=COC(=O)C[Si](C)(C)C | C=COC(=O)[CH][Si](C)(C)C + [H] | 4.192 |
| H | vinyl acetate (C=COC(C)=O) | [CH2]C(=O)OC=C + [H] | 4.264 |

| substituent | molecule | product | bond dissociation enthalpy (eV) |
| --- | --- | --- | --- |
| 4-methylphenyl | Cc1ccc(-c2cccc(CBr)c2)cc1 | Cc1ccc(-c2[c]ccc(CBr)c2)cc1 + [H] | 4.893 |
| H | BrCc1ccccc1 | BrCc1cc[c]cc1 + [H] | 4.900 |
| methylsulfinyl | CS(=O)c1cccc(CBr)c1 | CS(=O)c1[c]ccc(CBr)c1 + [H] | 4.906 |
| hydroperoxy | OOc1cccc(CBr)c1 | OOc1[c]ccc(CBr)c1 + [H] | 4.980 |
| methylperoxy | COOc1cccc(CBr)c1 | COOc1[c]ccc(CBr)c1 + [H] | 4.982 |
| cyano | N#Cc1cccc(CBr)c1 | N#Cc1[c]ccc(CBr)c1 + [H] | 4.983 |
| phosphonooxy | O=P(O)(O)Oc1cccc(CBr)c1 | O=P(O)(O)Oc1[c]ccc(CBr)c1 + [H] | 5.006 |